**Calculated heats of reaction (gas phase, 298.15 K, machine-learned potential, ±0.02 eV)**

reaction: type, ΔH (eV), Gibbs energy of reaction (eV), log10 K
CC(C)=C=O + methane (C) ⇌ ethane (CC) + CC=C=O: exchange of groups with methane, 0.141, 0.095, -1.6
CC(C)CC(Cl)=C=O + chlorine (ClCl) ⇌ CC(C)(Cl)CC(Cl)=C=O + hydrogen chloride (Cl): chlorination of a saturated carbon, -1.394, -1.339, 22.6